Calculated electron affinities of radicals (isolated molecules, 298.15 K, ±0.5 kcal/mol):

radical: anion; electron affinity (kcal/mol)
[CH2]C(=O)OCC(=O)C=CCC#N: [CH2-]C(=O)OCC(=O)C=CCC#N; 55.5
CC(=O)O[CH]C(=O)C=CCC#N: CC(=O)O[CH-]C(=O)C=CCC#N; 56.4
CC(=O)OCC(=O)C=C[CH]C#N: CC(=O)OCC(=O)C=C[CH-]C#N; 65.5
[O]C(=O)CCC(=O)NCCCl: O=C([O-])CCC(=O)NCCCl; 96.1
O=C(O)[CH]CC(=O)NCCCl: O=C(O)[CH-]CC(=O)NCCCl; 54.9
O=C(O)C[CH]C(=O)NCCCl: O=C(O)C[CH-]C(=O)NCCCl; 59.6
O=C(O)CCC(=O)[N]CCCl: O=C(O)CCC(=O)[N-]CCCl; 91.5
CC(=O)[CH][SiH2]CCF: CC(=O)[CH-][SiH2]CCF; 58.4
[O]C(=O)CCc1ccc(Cl)cc1: O=C([O-])CCc1ccc(Cl)cc1; 84.7
O=C(O)[CH]Cc1ccc(Cl)cc1: O=C(O)[CH-]Cc1ccc(Cl)cc1; 47.8
[S]N1CCN(c2ccccc2)CC1: [S-]N1CCN(c2ccccc2)CC1; 35.8
[NH]CC(COc1ccccc1)C1CC1: [NH-]CC(COc1ccccc1)C1CC1; 24.2